Computed geometry (isolated molecules, Å, at the energy minimum)

24
C11H12O
H -2.0671 0.8387 0.4155
H -1.0399 -0.8363 2.1755
O 0.3010 1.3244 -2.8413
C 0.9455 0.0699 2.1907
C -0.5274 0.6663 -1.9854
H 0.1981 1.8809 -4.8314
C -1.5463 0.7831 -3.9695
H -0.9262 -1.6262 -0.3328
C -0.0284 0.4846 -0.6139
H -2.5036 -0.2197 -2.1904
H 1.7562 -0.7445 4.6980
C 1.7032 -1.1435 2.6303
C -1.6740 0.3111 -2.6233
C -0.3569 -0.3113 1.5140
H 0.9629 0.8984 -0.4650
H -2.2580 0.6851 -4.7693
C -0.3359 1.3857 -4.0427
H 1.9818 -1.8408 1.8472
C 2.0238 -1.4176 3.8940
C -0.4278 -0.7744 0.0951
C -1.0365 0.5401 0.4937
H 0.7328 0.7064 3.0515
H 1.5581 0.6549 1.5027
H 2.5645 -2.3153 4.1566

Structure: C=CC[C@H]1[C@H]2[C@H](c3ccco3)[C@@H]12

23
C6H14NOP
H 0.9229 1.2971 1.8403
H 0.4407 0.5309 -1.1152
C 0.1729 2.8022 1.0703
H -2.8389 0.3966 0.4389
H 2.3077 -2.4417 0.3420
C -2.0096 0.1808 1.1269
H -2.2081 0.6720 2.0763
C -0.3941 -0.0076 -0.6618
H 1.6757 -1.1228 1.3207
C 1.7706 -1.4945 0.3017
P 0.1010 -1.7746 -0.4065
O 1.1195 2.2470 1.8616
C 0.5678 -2.1310 -2.1466
H 2.3497 -0.7807 -0.2871
H -1.2355 0.0186 -1.3727
H 1.0590 -3.1019 -2.1935
H -1.5054 2.5446 -0.1931
C -0.7521 2.0792 0.4357
H -1.9630 -0.8947 1.2836
H 1.2422 -1.3749 -2.5527
H 0.2393 3.8765 1.0004
H -0.3270 -2.1798 -2.7660
N -0.7355 0.6588 0.5968

Structure: CN(/C=C\O)CP(C)C

28
C14H12O2
H -0.5077 0.1654 -0.7528
H -2.1655 -1.6802 -3.4338
C 2.8307 0.0227 -0.2010
O 0.1924 -2.4165 -3.6694
H 0.0838 -0.9275 1.8679
H -2.0238 -0.9935 3.1632
C 0.8840 -1.0283 -1.8945
H -2.3822 3.2578 2.7986
C -1.5713 -1.1739 -2.6805
H -1.6563 -0.0950 -2.8087
C 0.0116 1.2004 1.6020
C -1.8506 2.3393 2.5945
C 0.5209 -0.1339 -0.8883
H -0.2680 3.3118 1.4884
H 2.4770 -2.0876 -2.8423
C 2.2211 -1.3936 -2.0558
C 3.1865 -0.8617 -1.2142
H 4.2237 -1.1385 -1.3379
C -2.3467 1.1271 3.0607
C 1.4982 0.3781 -0.0422
H -3.2635 1.0975 3.6310
C -0.4663 -0.0194 2.0693
H -1.9517 -1.4179 -1.6885
H 3.5678 0.4439 0.4672
C -0.6708 2.3808 1.8598
C -1.6507 -0.0481 2.7956
O 1.2128 1.3022 0.9339
C -0.1356 -1.6111 -2.8221

Structure: CC(=O)c1cccc(Oc2ccccc2)c1

25
C10H14O
C -1.3279 -0.1309 1.2604
C 0.8651 -1.4846 -1.2202
H 2.2592 -0.4363 -0.0050
H 2.1405 1.4077 -3.6522
C -1.8733 -0.2469 3.6918
H -2.0698 -0.9357 1.1939
H 0.7692 0.3147 -3.0627
C 2.5939 0.1644 -2.0181
C 1.7914 0.6536 -2.9620
H -1.1492 -1.7470 -0.6142
H 3.6104 0.5364 -1.9484
O -0.0850 -0.5956 0.7471
H -2.8288 1.3972 0.7790
H 0.7073 -2.0994 -2.0959
C 2.2144 -0.8788 -1.0018
H -1.6997 0.0465 4.7165
H -2.6962 -0.9229 3.5000
C -0.1786 -1.3075 -0.4126
H 2.9760 -1.6636 -1.0167
C -1.1265 1.7360 -0.4058
H -0.1297 1.4260 -0.6857
H -1.5403 2.6053 -0.8957
H -0.2842 0.8834 2.8976
C -1.1074 0.2066 2.7033
C -1.8310 1.0717 0.5074

Structure: C=CC/C=C\OC(C=C)C=C

46
C16H23BrO3S2Si
C -2.1874 -1.5237 4.6170
C -2.3788 0.3995 -2.6645
C -1.3578 0.5975 -0.5118
O -1.3751 0.2950 0.8417
C -1.9744 -1.3492 3.1166
H 1.1365 0.7736 -5.9392
O 0.2228 -3.2104 2.5001
H 1.8594 -0.3140 -1.8435
C -0.2094 0.4437 3.4272
H -1.5406 -2.3111 5.0053
H -2.6846 -0.6101 2.7398
Br 0.9035 2.1573 0.1415
H -3.0965 -0.5737 -0.8707
H 4.4417 1.4747 -4.8064
C -1.3965 1.2211 -3.1978
C -1.9499 -0.2380 5.3938
S 0.8654 2.7739 -3.1344
H 1.4823 -1.5861 2.7761
Si 2.2287 1.2194 -3.7629
H 0.5211 -2.1014 4.1587
H 0.8002 0.7605 3.1628
H -2.1084 -0.3867 6.4607
H 3.3818 -0.6432 -2.6716
H -3.2174 -1.8484 4.7804
C -2.3559 0.0755 -1.3144
S -0.2514 0.3554 5.2298
C 2.7219 0.1538 -2.3213
C 1.4274 0.1717 -5.0783
H 4.1254 2.8034 -3.6876
H -1.4027 1.4737 -4.2482
H -2.6315 0.5468 5.0581
C -0.3789 1.4420 -1.0304
C -0.5518 -0.8915 2.7412
O 0.2036 -1.2614 0.4644
H -3.1577 0.0063 -3.3013
H 0.5394 -0.3311 -4.6943
H 2.1245 -0.5974 -5.4173
H -0.8986 1.2175 3.0909
C -0.3761 1.7439 -2.3974
H 3.3760 2.7960 -5.2873
C 0.4991 -1.9542 3.0833
H 0.3687 -3.1047 1.5555
H 3.2528 0.7311 -1.5654
C -0.5006 -0.6703 1.2409
H -2.1766 -2.2929 2.6098
C 3.6767 2.1665 -4.4497

Structure: C[Si](C)(C)Sc1cccc(OC(=O)[C@]2(CO)CCCSC2)c1Br